Electron affinities of radicals (computed, isolated molecules, 298.15 K, machine-learned potential, ±0.5 kcal/mol)

radical: anion; electron affinity (kcal/mol)
C=CC1[CH]C(=O)N(Br)CC1: C=CC1[CH-]C(=O)N(Br)CC1; 46.2